Calculated isomers (gas phase, 298.15 K)

C11H12BrN (±0.2 kcal/mol)

isomer,relative enthalpy (kcal/mol)
Nc1ccc(/C(=C\Br)C2CC2)cc1,0.0
Nc1ccc(/C(=C/Br)C2CC2)cc1,0.0

C7H10O4S (±0.2 kcal/mol)

isomer,relative enthalpy (kcal/mol)
CC(=O)C(=O)/C=C\[C@@H](O)[S@@](C)=O,0.0
CC(=O)C(=O)/C=C/[C@@H](O)[S@](C)=O,0.4
CC(=O)C(=O)/C=C/[C@@H](O)[S@@](C)=O,1.3
CC(=O)C(=O)/C=C\[C@@H](O)[S@](C)=O,1.4

C14H17P (±0.7 kcal/mol)

isomer,relative enthalpy (kcal/mol)
CCc1cccc2ccc(P(C)C)cc12,0.0
CP(C)/C=C/C=C/C=C/c1ccccc1,37.3